## Reaction thermochemistry (calculated, isolated molecules, 298.15 K, ±0.03 eV)

reaction: type | ΔH (eV)
CN(C)CN=CCN + chlorine, ClCl ⇌ CN(C)CN=CC(N)Cl + hydrogen chloride, Cl: chlorination of a saturated carbon | -1.482